Bonds broken and formed, calculated (isolated molecules, 298.15 K, bond dissociation enthalpies in kJ/mol, ±2 kJ/mol):

C=CC=CC=CC(=O)O + hydrogen bromide, Br → O=C(O)C=CBr + 1,3-butadiene, C=CC=C
Broken: C-C in C=CC=CC=CC(=O)O 504.3, Br-H in hydrogen bromide, Br 364.7
Formed: C-Br in O=C(O)C=CBr 337.1, C-H in 1,3-butadiene, C=CC=C 467.6
ΔH = 869.0 - 804.7 = 64.3 kJ/mol

NC(=O)c1coc(C(=O)O)n1 + hydrogen bromide, Br → NC(=O)c1coc(Br)n1 + formic acid, O=CO
Broken: C-C in NC(=O)c1coc(C(=O)O)n1 449.7, Br-H in hydrogen bromide, Br 364.7
Formed: C-Br in NC(=O)c1coc(Br)n1 352.3, C-H in formic acid, O=CO 411.6
ΔH = 814.4 - 763.9 = 50.5 kJ/mol

O=C(NCS)OCc1ccccc1 + hydrogen, [H][H] → COC(=O)NCS + benzene, c1ccccc1
Broken: C-C in O=C(NCS)OCc1ccccc1 427.3, H-H in hydrogen, [H][H] 435.4
Formed: C-H in COC(=O)NCS 416.1, C-H in benzene, c1ccccc1 471.0
ΔH = 862.7 - 887.1 = -24.4 kJ/mol

N=C(O)Cc1cccs1 + chloromethane, CCl → methane, C + N=C(O)Cc1sccc1Cl
Broken: H-C in N=C(O)Cc1cccs1 483.7, C-Cl in chloromethane, CCl 349.7
Formed: H-C in methane, C 438.0, C-Cl in N=C(O)Cc1sccc1Cl 413.3
ΔH = 833.4 - 851.3 = -17.9 kJ/mol